Calculated positions (Å), relaxed molecules. Atoms in no particular order

21
C7H10N2O2
H -1.505 3.165 -2.005
C 1.139 -1.353 0.881
C -0.947 2.241 -1.934
H 0.323 0.476 1.617
C -0.658 1.689 -0.613
N -1.659 -0.338 0.189
H 2.137 -2.694 2.319
H -2.360 -0.444 -0.532
H -0.986 1.582 -2.791
O 0.211 -2.210 1.566
H 1.342 -1.215 3.067
H 1.612 -1.832 0.030
C -0.428 0.211 -0.357
N 0.267 -1.003 -2.596
H 1.549 0.663 0.345
C 1.443 -1.871 2.211
C 0.698 0.066 0.677
H -1.025 2.203 0.268
O 0.354 2.367 -1.340
H -1.491 -1.242 0.613
C -0.014 -0.454 -1.617

SMILES: N#C[C@@](N)(C[C@H]1CO1)[C@@H]1CO1

28
C9H15NO3
H -1.095 -1.990 0.316
H 1.032 0.747 2.040
C 0.556 -0.231 1.990
H 2.523 -3.084 1.829
H -1.864 -0.033 -1.232
H 2.797 -1.785 -0.175
C -0.636 0.947 0.239
C -1.764 0.954 -0.782
H 1.345 -0.885 -0.641
H 0.209 -0.510 2.986
H -2.475 -0.948 0.721
C -1.474 -1.243 1.018
H 1.370 -2.516 3.159
C 2.120 -0.987 0.122
O 0.194 2.611 -3.402
N -0.601 -0.090 1.116
H -1.538 -1.708 2.001
C 1.526 -1.260 1.471
H -1.303 2.966 -1.433
C -1.478 1.981 -1.857
C -0.270 1.591 -2.661
O 0.187 1.853 0.259
H -2.704 1.184 -0.277
H -2.318 2.063 -2.549
H 2.665 -0.042 0.130
C 1.818 -2.346 2.189
H 0.952 2.270 -3.893
O 0.224 0.492 -2.686

SMILES: C=C(C)CN(C)C(=O)CCC(=O)O